## Computed bond dissociation enthalpies of C=Cc1cccc(C(N)=O)n1 (gas phase, 298.15 K, ±2 kJ/mol)

bond: radicals formed | bond dissociation enthalpy (kJ/mol)
C-C: C=Cc1ccc[c]n1 + N[C]=O | 415
C-N: C=Cc1cccc([C]=O)n1 + [NH2] | 438
C-H: C=[C]c1cccc(C(N)=O)n1 + [H] | 443
C-H: [CH]=Cc1cccc(C(N)=O)n1 + [H] | 466
C-H: C=Cc1c[c]cc(C(N)=O)n1 + [H] | 470
C-C: [CH]=C + NC(=O)c1ccc[c]n1 | 473
C-H: C=Cc1[c]ccc(C(N)=O)n1 + [H] | 473
C-H: C=Cc1cc[c]c(C(N)=O)n1 + [H] | 485
N-H: C=Cc1cccc(C([NH])=O)n1 + [H] | 486